Enthalpies of isomers (calculated, isolated molecules, 298.15 K, machine-learned potential, ±1 kJ/mol)

C13H24OS

isomer                                                ΔH relative to the lowest isomer listed (kJ/mol)
C[C@@H]1[C@@H](CCO)[C@H]2[C@H]1C[C@H](C)SC[C@H]2C     0.0
C[C@@H]1[C@H](CCO)[C@@H]2[C@H]1C[C@@H](C)SC[C@H]2C    19.7
C[C@@H]1[C@@H](CCO)[C@@H]2[C@@H]1C[C@H](C)SC[C@@H]2C  31.1
C[C@@H]1[C@@H](CCO)[C@@H]2[C@H]1C[C@@H](C)SC[C@@H]2C  35.2

C7H10ClF3N2O2S

isomer                                         ΔH relative to the lowest isomer listed (kJ/mol)
O=[N+]([O-])[C@@]1(Cl)C[C@@H](C(F)(F)F)NCCCS1  0.0
O=[N+]([O-])[C@@]1(Cl)C[C@H](C(F)(F)F)NCCCS1   6.2

C5H10FNO

isomer                  ΔH relative to the lowest isomer listed (kJ/mol)
N[C@@H]1CCC[C@@H](F)O1  0.0
N[C@@H]1CCC[C@H](F)O1   10.3

C7H12FNO2S3

isomer                                          ΔH relative to the lowest isomer listed (kJ/mol)
NS(=O)(=O)[C@@H]1CC[C@@H]2C[C@@H](F)S[C@H]2S1   0.0
NS(=O)(=O)[C@@H]1CC[C@@H]2C[C@@H](F)S[C@@H]2S1  8.8
NS(=O)(=O)[C@@H]1CC[C@H]2C[C@@H](F)S[C@H]2S1    10.6
NS(=O)(=O)[C@@H]1CC[C@@H]2C[C@H](F)S[C@@H]2S1   16.6